**Conformers of CC(=O)[C@@H]1Nc2snc([N+](=O)[O-])c2C[C@H]1SCC=O, computed (gas phase, atoms numbered as in the SMILES, hydrogens last, ±0.1 kcal/mol)**

conformer: shape | relative energy (kcal/mol)
- 1: C1-C2-C4-N5 -9°; N8-C9-N10-O11 17°; C14-C15-S16-C17 -174°; C15-S16-C17-C18 -90°; S16-C17-C18-O19 13°; hydrogen bond N5-H···O19 2.17 Å | 0.00
- 2: C1-C2-C4-N5 -3°; N8-C9-N10-O11 16°; C14-C15-S16-C17 173°; C15-S16-C17-C18 -95°; S16-C17-C18-O19 104° | 0.12
- 3: C1-C2-C4-N5 179°; N8-C9-N10-O11 -164°; C14-C15-S16-C17 -130°; C15-S16-C17-C18 -66°; S16-C17-C18-O19 100° | 0.77
- 4: C1-C2-C4-N5 -139°; N8-C9-N10-O11 165°; C14-C15-S16-C17 -56°; C15-S16-C17-C18 -61°; S16-C17-C18-O19 104° | 1.29
- 5: C1-C2-C4-N5 44°; N8-C9-N10-O11 165°; C14-C15-S16-C17 -150°; C15-S16-C17-C18 64°; S16-C17-C18-O19 -102° | 2.84